**Electron affinities of radicals, computed (gas phase, 298.15 K, from a machine-learned potential, ±0.5 kcal/mol)**

radical: anion, electron affinity (kcal/mol)
- CC(C)(C)N1CC[C](C=O)C1: CC(C)(C)N1CC[C-](C=O)C1, 37.6